Relaxed molecules, calculated positions (bohr). Atoms in the order of the SMILES, hydrogens last

O1: at (3.252, 6.407, -4.505)
C2: at (3.482, 4.301, -3.676)
O3: at (4.521, 2.439, -5.001)
C4: at (2.618, 3.690, -0.987)
O5: at (1.247, 5.739, -0.039)
C6: at (1.008, 1.302, -0.851)
O7: at (2.657, -0.721, -1.548)
C8: at (-0.066, 0.899, 1.790)
C9: at (-1.598, -1.486, 1.876)
C10: at (-0.573, -3.757, 2.726)
C11: at (-2.037, -5.940, 2.643)
N12: at (-4.402, -6.010, 1.779)
C13: at (-5.380, -3.825, 0.973)
C14: at (-4.074, -1.549, 0.979)
H15: at (4.313, 0.868, -4.061)
H16: at (4.324, 3.349, 0.143)
H17: at (1.479, 7.082, -1.261)
H18: at (-0.545, 1.452, -2.212)
H19: at (1.720, -2.277, -1.518)
H20: at (-1.223, 2.531, 2.269)
H21: at (1.502, 0.797, 3.124)
H22: at (1.333, -3.827, 3.463)
H23: at (-1.268, -7.717, 3.302)
H24: at (-7.306, -3.906, 0.287)
H25: at (-4.982, 0.154, 0.305)

Bonds of each atom but hydrogen, with their lengths:
O1: C2 2.275
C2: O1 2.275, O3 2.510, C4 2.890
O3: C2 2.510, H15 1.843
C4: C2 2.890, O5 2.641, C6 2.883, H16 2.075
O5: C4 2.641, H17 1.831
C6: C4 2.883, O7 2.701, C8 2.879, H18 2.070
O7: C6 2.701, H19 1.817
C8: C6 2.879, C9 2.836, H20 2.057, H21 2.061
C9: C8 2.836, C10 2.633, C14 2.634
C10: C9 2.633, C11 2.630, H22 2.045
C11: C10 2.630, N12 2.519, H23 2.045
N12: C11 2.519, C13 2.526
C13: N12 2.526, C14 2.624, H24 2.046
C14: C9 2.634, C13 2.624, H25 2.044

Double bond: O1=C2
Aromatic bonds: C9:C10, C9:C14, C10:C11, C11:N12, N12:C13, C13:C14

SMILES: O=C(O)[C@@H](O)[C@@H](O)Cc1ccncc1

---

O1: at (2.179, 9.543, 3.508)
C2: at (3.243, 9.868, 1.529)
O3: at (4.885, 11.771, 1.132)
C4: at (2.906, 8.295, -0.820)
C5: at (1.492, 5.909, -0.320)
C6: at (2.213, 3.642, -1.178)
C7: at (0.749, 1.380, -0.664)
N8: at (1.439, -0.773, -1.516)
C9: at (-0.030, -2.892, -0.868)
C10: at (-0.542, -4.668, -2.754)
C11: at (-1.970, -6.789, -2.212)
C12: at (-2.851, -7.190, 0.239)
C13: at (-4.423, -9.481, 0.768)
F14: at (-3.369, -11.581, -0.176)
F15: at (-6.724, -9.299, -0.284)
F16: at (-4.769, -9.861, 3.240)
C17: at (-2.301, -5.465, 2.138)
C18: at (-0.892, -3.319, 1.587)
H19: at (4.970, 12.714, 2.692)
H20: at (4.750, 7.933, -1.659)
H21: at (1.875, 9.481, -2.166)
H22: at (-0.211, 6.071, 0.808)
H23: at (3.917, 3.403, -2.288)
H24: at (-0.973, 1.610, 0.458)
H25: at (0.189, -4.343, -4.633)
H26: at (-2.386, -8.150, -3.677)
H27: at (-2.952, -5.802, 4.043)
H28: at (-0.412, -2.002, 3.073)

Bonds of each atom but hydrogen, with their lengths:
O1: C2 2.270
C2: O1 2.270, O3 2.545, C4 2.847
O3: C2 2.545, H19 1.825
C4: C2 2.847, C5 2.818, H20 2.058, H21 2.069
C5: C4 2.818, C6 2.529, H22 2.049
C6: C5 2.529, C7 2.743, H23 2.048
C7: C6 2.743, N8 2.416, H24 2.068
N8: C7 2.416, C9 2.659
C9: N8 2.659, C10 2.641, C18 2.637
C10: C9 2.641, C11 2.614, H25 2.042
C11: C10 2.614, C12 2.635, H26 2.042
C12: C11 2.635, C13 2.828, C17 2.624
C13: C12 2.828, F14 2.532, F15 2.537, F16 2.525
F14: C13 2.532
F15: C13 2.537
F16: C13 2.525
C17: C12 2.624, C18 2.626, H27 2.041
C18: C9 2.637, C17 2.626, H28 2.043

Double bonds: O1=C2, C5=C6, C7=N8
Aromatic bonds: C9:C10, C9:C18, C10:C11, C11:C12, C12:C17, C17:C18

SMILES: O=C(O)C/C=C/C=N/c1ccc(C(F)(F)F)cc1